Reaction enthalpies from bond strengths (computed, gas phase, 298.15 K, bond dissociation enthalpies in kJ/mol, ±2 kJ/mol):

CC(=O)OC1CCCC1N(C)C + chlorine, ClCl -> hydrogen chloride, Cl + CC(=O)OC1C(Cl)CCC1N(C)C: ΔH -123.4 kJ/mol
  broken: H-C in CC(=O)OC1CCCC1N(C)C 409.4, Cl-Cl in chlorine, ClCl 242.0
  formed: H-Cl in hydrogen chloride, Cl 431.1, C-Cl in CC(=O)OC1C(Cl)CCC1N(C)C 343.7